Computed reaction thermochemistry (isolated molecules, 298.15 K, ±3 kJ/mol)

reaction	type	heat of reaction (kJ/mol)
CC(=O)C(CCl)C1CO1 -> C=C(C(C)=O)C1CO1 + hydrogen chloride (Cl)	reverse of the addition of hydrogen chloride to the C=C bond	48.9
O=NCCc1ccc(F)cc1Cl + hydrogen chloride (Cl) -> O=NCCc1ccc(F)cc1 + chlorine (ClCl)	reverse of the chlorination of the aromatic ring	122.5